**Computed isomers (isolated molecules, 298.15 K)**

C7H12O2 (±0.8 kJ/mol):

isomer	enthalpy above the lowest of these (kJ/mol)
COC[C@H]1C[C@@H]1C(C)=O	0.0
COC[C@H]1C[C@H]1C(C)=O	0.3

C9H8F3NO (±1 kJ/mol):

isomer	enthalpy above the lowest of these (kJ/mol)
O/N=C\Cc1ccc(C(F)(F)F)cc1	1.8
O/N=C/Cc1ccc(C(F)(F)F)cc1	0.0

C4H6N2O4S (±0.9 kJ/mol):

isomer	enthalpy above the lowest of these (kJ/mol)
C[S@](=O)CC(=O)/N=C/[N+](=O)[O-]	0.0
C[S@](=O)CC(=O)/N=C\[N+](=O)[O-]	2.4

C5H8BNO5 (±2 kJ/mol):

isomer	enthalpy above the lowest of these (kJ/mol)
C=CO[C@H](/C=C/[N+](=O)[O-])B(O)O	388.5
CC(=O)/C=N/OC(=O)CB(O)O	104.9
COC(=O)C[C@](O)(C#N)B(O)O	0.0

C3H6O2Si (±1.2 kJ/mol):

isomer	enthalpy above the lowest of these (kJ/mol)
O=CC[SiH2]C=O	7.6
CC(=O)C(=O)[SiH3]	0.0

C5H10N2O (±0.8 kJ/mol):

isomer	enthalpy above the lowest of these (kJ/mol)
C[C@H]1C[C@]1(N)/C=N/O	0.0
C[C@H]1C[C@]1(N)/C=N\O	9.7
C[C@H]1C[C@@]1(N)/C=N/O	2.4
C[C@H]1C[C@@]1(N)/C=N\O	8.2

C5H5FO3 (±0.8 kJ/mol):

isomer	enthalpy above the lowest of these (kJ/mol)
O=C[C@H](F)/C=C\C(=O)O	5.1
O=C[C@H](F)/C=C/C(=O)O	0.0

C12H16FNO (±1 kJ/mol):

isomer	enthalpy above the lowest of these (kJ/mol)
CO/C(Cc1ccc(C)cc1)=N/CCF	0.0
CO/C(Cc1ccc(C)cc1)=N\CCF	17.3